## Conformers, computed (gas phase, atoms numbered as in the SMILES, hydrogens last, from a machine-learned potential, ±0.4 kJ/mol)

### NC(=O)COC(=O)[C@H](O)Br

conformer: shape, ΔE (kJ/mol)
- 1: H11-N1-C2-O3 -179°; N1-C2-C4-O5 3°; C2-C4-O5-C6 89°; C4-O5-C6-O7 3°; O5-C6-C8-O9 -162°; hydrogen bond O9-H···O7 2.15 Å, 0.00
- 2: H11-N1-C2-O3 -169°; N1-C2-C4-O5 59°; C2-C4-O5-C6 -89°; C4-O5-C6-O7 8°; O5-C6-C8-O9 -157°; hydrogen bond N1-H···O7 2.10 Å, 9.15
- 3: H11-N1-C2-O3 163°; N1-C2-C4-O5 166°; C2-C4-O5-C6 -70°; C4-O5-C6-O7 -3°; O5-C6-C8-O9 -161°; hydrogen bond O9-H···O7 2.15 Å, 10.84
- 4: H11-N1-C2-O3 -161°; N1-C2-C4-O5 -162°; C2-C4-O5-C6 68°; C4-O5-C6-O7 4°; O5-C6-C8-O9 -156°; hydrogen bond O9-H···O7 2.19 Å, 15.68

### CN[C@]1(C(F)F)SC[C@H]([C@H](CN)CO)CN1[C@@H](O)S(C)(=O)=O

- 1: C1-N2-C3-C4 -62°; N2-C3-C4-F5 -173°; C8-C9-C10-C11 -73°; C9-C10-C11-N12 165°; C10-C11-N12-H34 175°; N2 on C3 axial; C4 on C3 equatorial; C10 on C9 equatorial; C17 on N16 equatorial; hydrogen bond O14-H···O22 2.00 Å; hydrogen bond O18-H···O21 2.30 Å, 0.00
- 2: C1-N2-C3-C4 -24°; N2-C3-C4-F5 68°; C8-C9-C10-C11 -173°; C9-C10-C11-N12 -59°; C10-C11-N12-H34 -165°; hydrogen bond O14-H···N12 1.98 Å; hydrogen bond O18-H···N2 2.20 Å, 6.71
- 3: C1-N2-C3-C4 171°; N2-C3-C4-F5 67°; C8-C9-C10-C11 -164°; C9-C10-C11-N12 83°; C10-C11-N12-H34 -171°; hydrogen bond O18-H···O21 2.24 Å, 11.67
- 4: C1-N2-C3-C4 51°; N2-C3-C4-F5 175°; C8-C9-C10-C11 -178°; C9-C10-C11-N12 -168°; C10-C11-N12-H34 80°; hydrogen bond N2-H···O21 1.97 Å; hydrogen bond O18-H···N2 1.84 Å, 12.99
- 5: C1-N2-C3-C4 -67°; N2-C3-C4-F5 -51°; C8-C9-C10-C11 81°; C9-C10-C11-N12 70°; C10-C11-N12-H34 -52°; N2 on C3 axial; C4 on C3 equatorial; C10 on C9 equatorial; C17 on N16 axial, 20.24

### CN[C@]1(C(F)F)SC[C@H]([C@@H](CN)CO)CN1[C@@H](O)S(C)(=O)=O

- 1: C1-N2-C3-C4 -71°; N2-C3-C4-F5 60°; C8-C9-C10-C11 52°; C9-C10-C11-N12 54°; C10-C11-N12-H34 48°; N2 on C3 axial; C4 on C3 equatorial; C10 on C9 equatorial; C17 on N16 equatorial; hydrogen bond N12-H···O14 2.25 Å; hydrogen bond O14-H···O22 1.95 Å, 0.00
- 2: C1-N2-C3-C4 52°; N2-C3-C4-F5 -78°; C8-C9-C10-C11 -35°; C9-C10-C11-N12 -60°; C10-C11-N12-H34 -66°; N2 on C3 axial; C4 on C3 equatorial; C10 on C9 equatorial; C17 on N16 equatorial; hydrogen bond O18-H···O22 2.15 Å, 21.00
- 3: C1-N2-C3-C4 55°; N2-C3-C4-F5 49°; C8-C9-C10-C11 177°; C9-C10-C11-N12 -55°; C10-C11-N12-H34 -50°, 23.25
- 4: C1-N2-C3-C4 -82°; N2-C3-C4-F5 70°; C8-C9-C10-C11 50°; C9-C10-C11-N12 62°; C10-C11-N12-H34 -74°; N2 on C3 axial; C4 on C3 equatorial; C10 on C9 equatorial; C17 on N16 axial; hydrogen bond O14-H···N12 2.05 Å; hydrogen bond O18-H···O21 2.20 Å, 28.05
- 5: C1-N2-C3-C4 -62°; N2-C3-C4-F5 -61°; C8-C9-C10-C11 147°; C9-C10-C11-N12 65°; C10-C11-N12-H34 55°; N2 on C3 axial; C4 on C3 equatorial; C10 on C9 equatorial; C17 on N16 equatorial; hydrogen bond N12-H···O21 2.25 Å, 28.55

### CS[C@H]1SC[C@H]([N+](=O)[O-])[C@H](C(=O)Nc2cnnc3[nH]nnc23)[C@H]1C

- 1: C1-S2-C3-S4 76°; C5-C6-N7-O8 -132°; C6-C10-C11-O12 -44°; C10-C11-N13-C14 176°; C11-N13-C14-C15 -1°; S2 on C3 equatorial; N7 on C6 equatorial; C11 on C10 axial; C24 on C23 axial, 0.00
- 2: C1-S2-C3-S4 78°; C5-C6-N7-O8 -5°; C6-C10-C11-O12 -85°; C10-C11-N13-C14 -178°; C11-N13-C14-C15 1°; S2 on C3 equatorial; N7 on C6 equatorial; C11 on C10 axial; C24 on C23 axial, 0.66
- 3: C1-S2-C3-S4 62°; C5-C6-N7-O8 -116°; C6-C10-C11-O12 85°; C10-C11-N13-C14 -179°; C11-N13-C14-C15 1°; S2 on C3 axial; N7 on C6 axial; C11 on C10 equatorial; C24 on C23 equatorial; hydrogen bond N13-H···O8 2.16 Å, 3.37
- 4: C1-S2-C3-S4 -39°; C5-C6-N7-O8 -134°; C6-C10-C11-O12 -40°; C10-C11-N13-C14 176°; C11-N13-C14-C15 1°; S2 on C3 equatorial; N7 on C6 equatorial; C11 on C10 axial; C24 on C23 axial, 11.59
- 5: C1-S2-C3-S4 -40°; C5-C6-N7-O8 -4°; C6-C10-C11-O12 -85°; C10-C11-N13-C14 -178°; C11-N13-C14-C15 0°; S2 on C3 equatorial; N7 on C6 equatorial; C11 on C10 axial; C24 on C23 axial, 11.98

### CS[C@H]1SC[C@H]([N+](=O)[O-])[C@@H](C(=O)Nc2cnnc3[nH]nnc23)[C@H]1C

- 1: C1-S2-C3-S4 159°; C5-C6-N7-O8 -102°; C6-C10-C11-O12 24°; C10-C11-N13-C14 -177°; C11-N13-C14-C15 -3°; S2 on C3 equatorial; N7 on C6 equatorial; C11 on C10 equatorial; C24 on C23 axial, 0.00
- 2: C1-S2-C3-S4 78°; C5-C6-N7-O8 76°; C6-C10-C11-O12 22°; C10-C11-N13-C14 6°; C11-N13-C14-C15 -177°; S2 on C3 equatorial; N7 on C6 equatorial; C11 on C10 equatorial; C24 on C23 axial, 5.52
- 3: C1-S2-C3-S4 173°; C5-C6-N7-O8 115°; C6-C10-C11-O12 -166°; C10-C11-N13-C14 179°; C11-N13-C14-C15 5°; S2 on C3 equatorial; N7 on C6 equatorial; C11 on C10 equatorial; C24 on C23 axial, 9.82
- 4: C1-S2-C3-S4 -39°; C5-C6-N7-O8 -67°; C6-C10-C11-O12 -162°; C10-C11-N13-C14 178°; C11-N13-C14-C15 8°; S2 on C3 equatorial; N7 on C6 equatorial; C11 on C10 equatorial; C24 on C23 axial, 12.46
- 5: C1-S2-C3-S4 155°; C5-C6-N7-O8 -101°; C6-C10-C11-O12 21°; C10-C11-N13-C14 7°; C11-N13-C14-C15 -178°; S2 on C3 equatorial; N7 on C6 equatorial; C11 on C10 equatorial; C24 on C23 axial, 13.00

### CS[C@H]1SC[C@H]([N+](=O)[O-])[C@@H](C(=O)Nc2cnnc3[nH]nnc23)[C@@H]1C

- 1: C1-S2-C3-S4 71°; C5-C6-N7-O8 76°; C6-C10-C11-O12 56°; C10-C11-N13-C14 180°; C11-N13-C14-C15 4°; S2 on C3 equatorial; N7 on C6 equatorial; C11 on C10 equatorial; C24 on C23 equatorial, 0.00
- 2: C1-S2-C3-S4 72°; C5-C6-N7-O8 -102°; C6-C10-C11-O12 54°; C10-C11-N13-C14 -178°; C11-N13-C14-C15 1°; S2 on C3 equatorial; N7 on C6 equatorial; C11 on C10 equatorial; C24 on C23 equatorial, 0.02
- 3: C1-S2-C3-S4 64°; C5-C6-N7-O8 -142°; C6-C10-C11-O12 52°; C10-C11-N13-C14 -179°; C11-N13-C14-C15 4°, 3.18
- 4: C1-S2-C3-S4 70°; C5-C6-N7-O8 -44°; C6-C10-C11-O12 -111°; C10-C11-N13-C14 -178°; C11-N13-C14-C15 1°; S2 on C3 equatorial; N7 on C6 equatorial; C11 on C10 equatorial; C24 on C23 equatorial, 12.85
- 5: C1-S2-C3-S4 -73°; C5-C6-N7-O8 -48°; C6-C10-C11-O12 -116°; C10-C11-N13-C14 -178°; C11-N13-C14-C15 -3°; S2 on C3 equatorial; N7 on C6 equatorial; C11 on C10 equatorial; C24 on C23 equatorial, 12.91